Computed enthalpies of isomers (gas phase, 298.15 K)

C8H13N3S (±0.2 kcal/mol)

| isomer | enthalpy above the lowest of these (kcal/mol) |
| --- | --- |
| CS[C@H]1Cc2[nH]cnc2[C@@H]1CN | 0.0 |
| CS[C@H]1Cc2[nH]cnc2[C@H]1CN | 1.4 |

C12H15NOS (±0.2 kcal/mol)

| isomer | enthalpy above the lowest of these (kcal/mol) |
| --- | --- |
| C=C[C@H](S/C=C\N)c1ccc(OC)cc1 | 0.0 |
| C=C[C@H](S/C=C/N)c1ccc(OC)cc1 | 2.5 |

C12H16O (±0.6 kcal/mol)

| isomer | enthalpy above the lowest of these (kcal/mol) |
| --- | --- |
| OCCc1cccc(C2CCC2)c1 | 0.0 |
| CC(C)(C)c1cccc([C@H]2CO2)c1 | 3.8 |

C13H14N2O2 (±0.3 kcal/mol)

| isomer | enthalpy above the lowest of these (kcal/mol) |
| --- | --- |
| CN(/C=C/c1ccc(C#N)cc1)CCC(=O)O | 0.0 |
| CN(/C=C\c1ccc(C#N)cc1)CCC(=O)O | 4.1 |

C20H18N2 (±0.3 kcal/mol)

| isomer | enthalpy above the lowest of these (kcal/mol) |
| --- | --- |
| C(=N\[C@H]1CCc2ncccc2C1)/c1ccc2ccccc2c1 | 0.0 |
| C(=N/[C@H]1CCc2ncccc2C1)/c1ccc2ccccc2c1 | 6.3 |

C10H11F3N4O2 (±0.8 kcal/mol)

| isomer | enthalpy above the lowest of these (kcal/mol) |
| --- | --- |
| O=C(Nc1cnnc(OC(F)(F)F)c1)[C@H]1CCCN1 | 0.0 |
| NC(=O)c1cc(N)cc([C@H](N)/C=N/O)c1C(F)(F)F | 9.1 |
| CC/C(=N\OC(N)=O)c1cc(C)c(C(F)(F)F)nn1 | 22.6 |
| C=COC(=O)c1cc([C@H](C)N(C)C(F)(F)F)nnn1 | 44.2 |

C15H22N2O (±0.3 kcal/mol)

| isomer | enthalpy above the lowest of these (kcal/mol) |
| --- | --- |
| c1cc(OC[C@H]2CC[C@@H]3CCCC[C@H]3C2)ncn1 | 0.0 |
| c1cc(OC[C@H]2CC[C@H]3CCCC[C@@H]3C2)ncn1 | 1.5 |
| c1cc(OC[C@H]2CC[C@H]3CCCC[C@H]3C2)ncn1 | 8.5 |
| c1cc(OC[C@H]2CC[C@@H]3CCCC[C@@H]3C2)ncn1 | 8.6 |

C15H19N3O4S (±0.3 kcal/mol)

| isomer | enthalpy above the lowest of these (kcal/mol) |
| --- | --- |
| CO[C@]1(C)C[C@@H](NS(=O)(=O)c2ccc3cccnc3c2)OCN1 | 0.0 |
| CO[C@]1(C)C[C@H](NS(=O)(=O)c2ccc3cccnc3c2)OCN1 | 0.9 |